Bond lengths and angles, calculated (isolated molecules, atoms numbered as in the SMILES, hydrogens last):

O=[N+]([O-])c1cc(Br)ccn1

{"bond": "O1=N2", "length_angstrom": 1.212}
{"bond": "N2-O3", "length_angstrom": 1.224}
{"bond": "N2-C4", "length_angstrom": 1.491}
{"bond": "C4:C5", "length_angstrom": 1.386}
{"bond": "C5:C6", "length_angstrom": 1.387}
{"bond": "C6-Br7", "length_angstrom": 1.877}
{"bond": "C6:C8", "length_angstrom": 1.388}
{"bond": "C8:C9", "length_angstrom": 1.390}
{"bond": "C9:N10", "length_angstrom": 1.334}
{"bond": "N10:C4", "length_angstrom": 1.313}

{"angle": "O1-N2-O3", "value_degrees": 125.9}
{"angle": "O1-N2-C4", "value_degrees": 118.0}
{"angle": "O3-N2-C4", "value_degrees": 116.1}
{"angle": "N2-C4-C5", "value_degrees": 117.8}
{"angle": "N2-C4-N10", "value_degrees": 115.5}
{"angle": "C5-C4-N10", "value_degrees": 126.7}
{"angle": "C4-C5-C6", "value_degrees": 115.6}
{"angle": "C5-C6-Br7", "value_degrees": 119.8}
{"angle": "C5-C6-C8", "value_degrees": 120.1}
{"angle": "Br7-C6-C8", "value_degrees": 120.1}
{"angle": "C6-C8-C9", "value_degrees": 117.9}
{"angle": "C8-C9-N10", "value_degrees": 123.5}
{"angle": "C9-N10-C4", "value_degrees": 116.2}

C=CCNc1cccc(N(C)C)c1

{"bond": "C1=C2", "length_angstrom": 1.330}
{"bond": "C2-C3", "length_angstrom": 1.504}
{"bond": "C3-N4", "length_angstrom": 1.447}
{"bond": "N4-C5", "length_angstrom": 1.393}
{"bond": "C5:C6", "length_angstrom": 1.400}
{"bond": "C6:C7", "length_angstrom": 1.384}
{"bond": "C7:C8", "length_angstrom": 1.390}
{"bond": "C8:C9", "length_angstrom": 1.402}
{"bond": "C9-N10", "length_angstrom": 1.393}
{"bond": "N10-C11", "length_angstrom": 1.448}
{"bond": "N10-C12", "length_angstrom": 1.449}
{"bond": "C9:C13", "length_angstrom": 1.405}
{"bond": "C13:C5", "length_angstrom": 1.394}

{"angle": "C1-C2-C3", "value_degrees": 124.9}
{"angle": "C2-C3-N4", "value_degrees": 114.5}
{"angle": "C3-N4-C5", "value_degrees": 120.8}
{"angle": "N4-C5-C6", "value_degrees": 119.3}
{"angle": "N4-C5-C13", "value_degrees": 121.0}
{"angle": "C6-C5-C13", "value_degrees": 119.7}
{"angle": "C5-C6-C7", "value_degrees": 119.1}
{"angle": "C6-C7-C8", "value_degrees": 121.8}
{"angle": "C7-C8-C9", "value_degrees": 119.7}
{"angle": "C8-C9-N10", "value_degrees": 121.2}
{"angle": "C8-C9-C13", "value_degrees": 118.6}
{"angle": "N10-C9-C13", "value_degrees": 120.2}
{"angle": "C9-N10-C11", "value_degrees": 117.2}
{"angle": "C9-N10-C12", "value_degrees": 117.4}

CS[C@@H](C)CCNC(C)=O

{"bond": "C1-S2", "length_angstrom": 1.800}
{"bond": "S2-C3", "length_angstrom": 1.819}
{"bond": "C3-C4", "length_angstrom": 1.520}
{"bond": "C3-C5", "length_angstrom": 1.525}
{"bond": "C5-C6", "length_angstrom": 1.526}
{"bond": "C6-N7", "length_angstrom": 1.449}
{"bond": "N7-C8", "length_angstrom": 1.356}
{"bond": "C8-C9", "length_angstrom": 1.509}
{"bond": "C8=O10", "length_angstrom": 1.220}

{"angle": "C1-S2-C3", "value_degrees": 100.3}
{"angle": "S2-C3-C4", "value_degrees": 112.5}
{"angle": "S2-C3-C5", "value_degrees": 108.8}
{"angle": "C4-C3-C5", "value_degrees": 110.6}
{"angle": "C3-C5-C6", "value_degrees": 115.0}
{"angle": "C5-C6-N7", "value_degrees": 113.3}
{"angle": "C6-N7-C8", "value_degrees": 121.4}
{"angle": "N7-C8-C9", "value_degrees": 115.9}
{"angle": "N7-C8-O10", "value_degrees": 122.2}
{"angle": "C9-C8-O10", "value_degrees": 122.0}